**Computed bond dissociation enthalpies (isolated molecules, 298.15 K, machine-learned potential, ±0.5 kcal/mol)**

**N#Cc1ncno1**

bond	radicals formed	bond dissociation enthalpy (kcal/mol)
C-C	[C]#N + [c]1ncno1	130.6
C-H	N#Cc1n[c]no1 + hydrogen atom ([H])	120.3

**O=C(O)CC=CC=Cc1ccc(F)cc1**

bond	radicals formed	bond dissociation enthalpy (kcal/mol)
C-O	O=[C]CC=CC=Cc1ccc(F)cc1 + hydroxyl radical ([OH])	109.1
C-C	O=[C]O + [CH2]C=CC=Cc1ccc(F)cc1	70.0
C-C	[CH2]C(=O)O + [CH]=CC=Cc1ccc(F)cc1	97.8
C-C	[CH]=CCC(=O)O + [CH]=Cc1ccc(F)cc1	117.6
C-C	[CH]=CC=CCC(=O)O + Fc1cc[c]cc1	118.8
C-F	O=C(O)CC=CC=Cc1cc[c]cc1 + fluorine atom ([F])	126.7
O-H	[O]C(=O)CC=CC=Cc1ccc(F)cc1 + hydrogen atom ([H])	109.6
C-H	O=C(O)[CH]C=CC=Cc1ccc(F)cc1 + hydrogen atom ([H])	74.2
C-H	O=C(O)C[C]=CC=Cc1ccc(F)cc1 + hydrogen atom ([H])	111.0
C-H	O=C(O)CC=[C]C=Cc1ccc(F)cc1 + hydrogen atom ([H])	98.3
C-H	O=C(O)CC=C[C]=Cc1ccc(F)cc1 + hydrogen atom ([H])	101.3
C-H	O=C(O)CC=CC=[C]c1ccc(F)cc1 + hydrogen atom ([H])	105.9
C-H	O=C(O)CC=CC=Cc1[c]cc(F)cc1 + hydrogen atom ([H])	112.8
C-H	O=C(O)CC=CC=Cc1c[c]c(F)cc1 + hydrogen atom ([H])	115.0